## Calculated geometry (isolated molecules, Å, at the energy minimum)

### CO[C@@]1(S(N)(=O)=O)CCC[C@@](O)(NC(=O)C2CCNCC2)C1, C13H25N3O5S

Rotational constants (GHz): 0.595, 0.119, 0.118

47
CO[C@@]1(S(N)(=O)=O)CCC[C@@](O)(NC(=O)C2CCNCC2)C1 C13H25N3O5S
O 0.7729 1.3582 -3.1130
C -3.2296 -0.3384 4.3734
C -0.7282 -0.0690 1.4530
C -3.1330 -0.6877 1.5058
C 3.3037 0.6719 -0.3557
S 2.4275 -0.5792 -3.3540
H -4.7599 0.5333 3.3636
H -4.1107 -2.2148 2.6653
H -3.0200 -1.3473 4.7412
H -1.5701 -1.6796 2.5955
H 1.3168 -2.2394 -4.2821
H -3.3415 0.3235 1.1472
H 2.2957 -1.9805 -1.0035
O 1.7662 -1.9803 -0.1936
H 0.0189 -1.9489 1.1457
N -4.4660 -0.4067 3.6016
O 3.0351 -1.6554 -2.6134
H 0.5394 2.8706 -4.4070
H 1.5202 3.3020 -3.0000
H -2.1904 1.2142 3.2870
C -4.2884 -1.1749 2.3756
H 2.7004 -0.3086 1.4845
H 0.8756 -0.7508 -4.9538
H -1.1297 0.1463 4.1971
C 1.2262 -0.6929 0.0073
H 2.2178 2.2977 -4.2996
C 2.6526 1.4337 -1.5077
H 3.3992 1.7970 -2.2127
N 1.1530 -1.2555 -4.1254
C -1.8313 -0.6535 2.3136
C 1.5962 0.6109 -2.2387
H 4.0276 1.3272 0.1277
O 3.2337 0.1811 -4.2584
H -0.0440 0.7097 -0.9576
C 1.3167 2.5232 -3.7333
H 2.1251 2.2993 -1.0989
H 0.0516 -0.8397 -1.7963
C 0.6347 -0.0830 -1.2724
C -2.0308 0.1748 3.5802
H -5.2220 -1.1549 1.8140
N 0.1342 -0.9732 0.9330
C 2.2520 0.2333 0.6523
H 1.7287 1.1053 1.0460
H 3.8597 -0.1882 -0.7307
H -3.4031 0.2889 5.2470
O -0.6628 1.1316 1.2205
H -3.0196 -1.3312 0.6297

### CO[C@@]1(S(N)(=O)=O)CCC[C@](O)(NC(=O)C2CCNCC2)C1, C13H25N3O5S

Rotational constants (GHz): 0.463, 0.154, 0.134

47
CO[C@@]1(S(N)(=O)=O)CCC[C@](O)(NC(=O)C2CCNCC2)C1 C13H25N3O5S
C 4.6915 1.9848 0.2293
H 1.2753 2.6779 2.4430
H -4.4919 -2.9451 2.3429
H -0.0869 3.6012 0.2728
N -0.5049 0.3339 -0.1877
H 5.4778 2.4796 -0.3328
C 0.0743 2.5887 0.6390
C -0.0086 1.6525 -0.5815
H -2.9019 -3.5158 1.8660
H 1.6302 2.4807 -1.6230
H 2.8033 -0.6524 -2.8779
H -4.0709 -0.7568 1.2474
C -3.7304 -2.8668 1.5675
C 2.4965 1.0496 -0.3168
O 4.0051 -1.0349 0.2246
N 3.5174 -0.7417 -2.1704
H 1.2374 0.8432 -2.1078
H -1.7318 2.1803 -1.1987
H 0.0802 -0.4731 -0.3574
H 4.2960 -0.1127 -2.3083
C 1.3544 1.4982 -1.2444
H 1.4485 0.3498 1.4188
C -2.2227 -1.3016 0.3187
H -2.4862 -3.9259 -0.5651
H -0.7532 2.3498 1.3041
C -3.2347 -1.4276 1.4537
C -3.3345 -3.2686 -0.7763
H 3.0020 1.0618 1.7763
O 3.6200 1.8208 -0.7002
O -2.6152 1.0658 0.1583
C 2.1158 1.1710 1.1564
H -2.0869 -1.8173 -1.7844
H 2.0818 3.3030 1.0221
C 1.4207 2.5098 1.3771
O -0.8397 2.1982 -1.5777
H -3.8074 -3.6382 -1.6858
H -2.7879 -1.1067 2.3974
N -4.2777 -3.4049 0.3268
H 5.0537 1.0307 0.6061
H -1.3338 -1.8949 0.5584
H 4.3950 2.6266 1.0585
H -3.6574 -1.1953 -1.2764
S 2.9314 -0.6936 -0.6505
C -1.8092 0.1379 0.1080
O 1.7237 -1.4706 -0.6659
C -2.8279 -1.8437 -0.9820
H -5.1301 -2.9074 0.0976

### N[C@@H]1CC[C@@H](Sc2ccccc2F)[C@@H]2CCC[C@@H]2C1, C16H22FNS

Rotational constants (GHz): 0.553, 0.221, 0.184

41
N[C@@H]1CC[C@@H](Sc2ccccc2F)[C@@H]2CCC[C@@H]2C1 C16H22FNS
H 2.1441 -4.3189 -0.4315
H 2.1846 2.8828 2.6607
C 2.3404 -0.9733 0.1899
H 0.1654 -2.8826 -0.0703
H 0.9631 1.4920 -1.2316
H 2.9530 -0.4466 2.1473
C -4.4443 0.8428 0.2966
H -5.8296 2.3694 -0.2818
C 2.0067 1.2957 1.3751
C -0.0786 -0.2416 -0.5036
H -0.6910 1.8016 -0.7522
C -3.2193 1.2962 -2.1572
H -0.5246 -0.5601 0.4400
H -0.0942 1.4874 1.6483
C -4.9572 1.8012 -0.5700
H 1.5077 -0.7880 -1.7966
F -2.8664 -0.8182 0.7518
H 1.2198 -0.6018 2.0147
H 2.3065 -2.7492 1.4194
H -4.8959 0.6405 1.2566
H 3.1691 1.6416 3.0266
H -2.7275 1.4731 -3.1034
C 0.6469 1.7738 0.8966
C 2.2051 -3.2562 -0.6611
S -1.3003 -0.6357 -1.8155
C 2.1033 -0.2200 1.4949
C 2.7699 -2.4258 0.4832
C -3.3324 0.1178 -0.0899
H 3.1571 -0.4671 -0.3311
H 2.7604 1.6219 0.6422
N 2.2394 1.8730 2.7008
H 0.3692 -2.8988 -1.8173
C -4.3484 2.0233 -1.7999
C 0.8451 -2.6079 -0.8828
C 0.2121 1.2590 -0.4705
H -4.7425 2.7687 -2.4752
H 3.8488 -2.5163 0.6059
H 2.8208 -3.1415 -1.5565
C 1.1441 -1.1024 -0.8127
H 0.6563 2.8674 0.8675
C -2.6870 0.3228 -1.3077

### N[C@@H]1CC[C@@H](Sc2ccccc2F)[C@@H]2CCC[C@H]2C1, C16H22FNS

Rotational constants (GHz): 0.583, 0.206, 0.175

41
N[C@@H]1CC[C@@H](Sc2ccccc2F)[C@@H]2CCC[C@H]2C1 C16H22FNS
H -0.3088 2.5797 -2.6815
H 1.9330 3.8151 -2.2672
H -0.7458 -0.0665 4.1745
H 1.0982 1.6982 -3.2561
C 0.8300 0.5031 0.6602
F 0.1725 -3.2631 1.1653
H -3.2346 -0.3198 -0.6475
H 1.4001 -0.1018 1.3677
C 0.5787 -1.6046 4.8885
H 2.1809 0.3042 -1.0453
C 0.4004 1.7874 -2.4192
H -1.3174 1.0349 -4.1686
N 2.2956 3.0870 -1.6637
C -2.7456 0.1943 -2.7288
H 0.6837 -1.1680 5.8709
C -0.3829 -1.5253 2.6618
H 0.0520 -1.2862 -0.2719
C 1.2575 -2.7744 4.5664
C 0.3018 -2.7051 2.3791
C -1.3782 0.2503 -3.4142
H 1.8936 -3.2549 5.2954
H -1.1808 -0.6965 -3.9175
H 2.6562 1.4716 0.1608
H -3.4834 -0.3714 -3.2952
H 1.6298 -4.2415 3.0180
C -0.3542 0.4727 -2.2732
H -2.1993 -1.4798 -1.4764
H 0.5250 2.7763 -0.5226
S -1.4691 -0.7671 1.5005
H -3.1392 1.2038 -2.5879
C -0.2265 -0.9851 3.9402
H -1.4492 1.3324 -0.6026
C 1.7921 1.0792 -0.3808
C 1.1218 -3.3308 3.2995
C -2.4250 -0.4144 -1.3696
C 1.2016 2.2302 -1.1941
H 0.4053 1.3308 1.2367
C -0.3249 -0.3435 0.1313
H 2.7355 3.5529 -0.8799
C -1.1558 0.3358 -0.9546
H 0.3755 -0.3398 -2.2983

### N[C@@H]1CC[C@@H](Sc2ccccc2F)[C@H]2CCC[C@@H]2C1, C16H22FNS

Rotational constants (GHz): 0.572, 0.213, 0.183

41
N[C@@H]1CC[C@@H](Sc2ccccc2F)[C@H]2CCC[C@@H]2C1 C16H22FNS
H 1.9950 -0.2290 0.5316
H -1.8657 -2.4339 -2.1376
H -1.3891 -1.4282 1.2060
H 0.1735 0.1126 1.9617
H -4.7632 0.0970 0.6931
C -1.8144 -0.7663 -0.7807
H 1.4124 3.2169 -1.4785
H 5.1341 3.8047 0.5685
C 3.3295 3.5988 -0.5797
H 1.2633 -4.0469 -1.7274
H -1.3115 -0.0550 -1.4410
H -3.9531 -1.4317 1.0252
C 0.9229 -1.9938 -0.0877
H 0.5446 -2.4754 0.8166
C 3.5976 2.8074 1.6784
C 4.1177 3.4391 0.5540
C 2.2922 2.3546 1.6461
H -2.6796 0.2214 2.3658
C 1.0364 -0.4748 0.0738
H -3.8452 -1.3396 -1.4084
C -1.4420 -0.4638 0.6898
S -0.2057 1.9676 0.5066
H 4.1800 2.6707 2.5775
H -3.5553 0.3933 -1.3740
C -1.4112 -2.1836 -1.1735
C 1.4788 2.4815 0.5229
H -0.2570 -4.1842 -2.2845
H 1.9290 -2.3928 -0.2417
H -2.6476 1.3213 0.9900
F 1.8002 1.7610 2.7450
C -2.6521 0.2674 1.2774
C 2.0268 3.1143 -0.5950
H 0.4461 -1.8283 -2.1476
C -3.3441 -0.5439 -0.8571
N 0.2951 -3.8589 -1.5011
C 0.0888 -2.4242 -1.2942
H 3.7290 4.0894 -1.4553
C -3.8193 -0.4366 0.5945
H -1.8164 -2.8903 -0.4420
C -0.0731 0.1811 0.9020
H 1.0524 -0.0189 -0.9198

### N[C@@H]1CC[C@@H](Sc2ccccc2F)[C@H]2CCC[C@H]2C1, C16H22FNS

Rotational constants (GHz): 0.617, 0.218, 0.200

41
N[C@@H]1CC[C@@H](Sc2ccccc2F)[C@H]2CCC[C@H]2C1 C16H22FNS
H 2.3607 -1.0286 1.6989
C -1.6633 -0.1373 1.9705
H -1.4485 -3.1675 -1.6107
C -1.9414 -1.9945 0.1826
C -0.1640 -1.4167 -1.2931
H -1.1034 0.2350 4.5932
C -1.5144 -2.1341 -1.2732
H 0.1371 -1.0940 -2.2885
H -2.7128 -0.1830 2.2767
C 1.3832 2.6476 -1.4726
H 1.0761 -1.4683 3.6458
C 0.6295 -0.7960 2.9124
C 2.1071 1.0668 -3.0994
C -0.8779 -0.9890 2.9746
H -2.4069 0.0580 0.0100
H -2.9900 -2.2341 0.3619
C 1.9127 1.3908 -1.7542
N -1.2830 -0.7352 4.3600
C -1.6177 -0.5278 0.4908
F 1.1891 3.0041 -0.1922
H -2.2288 -1.6168 -1.9180
C 0.9180 0.0556 0.5270
H 0.9926 3.9086 -4.5707
H 2.5104 0.0925 -3.3383
C 1.7910 1.9677 -4.1091
H -1.0959 -2.0425 2.7841
H 0.6270 4.5093 -2.1753
H -1.3379 -2.6661 0.7969
C 1.2509 3.2084 -3.7899
H 1.9555 1.6957 -5.1414
H 1.0211 -2.0136 1.1655
H -2.2808 -0.8716 4.4628
H 0.8613 0.2231 3.2425
H -1.3631 0.9100 2.0887
C 1.2780 -1.0250 1.5521
H -0.5022 0.6783 -0.9075
H 0.7790 0.9977 1.0564
S 2.4176 0.2587 -0.5044
C -0.3197 -0.2261 -0.3232
H 0.6138 -2.0925 -0.9325
C 1.0400 3.5526 -2.4594